Bonds broken and formed (computed, gas phase, 298.15 K, bond dissociation enthalpies in kcal/mol, ±0.6 kcal/mol):

CCCOC(=O)NCc1ccccc1 + hydrogen peroxide, OO → O=C(NCc1ccccc1)OCCCO + water, O; broken C-H in CCCOC(=O)NCc1ccccc1 101.8, O-O in hydrogen peroxide, OO 50.1; formed C-O in O=C(NCc1ccccc1)OCCCO 98.7, H-O in water, O 118.6; ΔH 151.9 - 217.3 = -65.4 kcal/mol

CCNC(=O)OC + chloromethane, CCl → propane, CCC + COC(=O)NCl; broken C-N in CCNC(=O)OC 95.9, C-Cl in chloromethane, CCl 83.6; formed C-C in propane, CCC 89.0, N-Cl in COC(=O)NCl 62.8; ΔH 179.5 - 151.8 = 27.7 kcal/mol